Bonds broken and formed (computed, isolated molecules, 298.15 K, bond dissociation enthalpies in kJ/mol, from a machine-learned potential, ±1.8 kJ/mol)

CS(=O)CC[N+](=O)[O-] + hydrogen bromide, Br -> CS(=O)CBr + nitromethane, C[N+](=O)[O-]
Broken: C-C in CS(=O)CC[N+](=O)[O-] 373.2, Br-H in hydrogen bromide, Br 364.7
Formed: C-Br in CS(=O)CBr 285.2, C-H in nitromethane, C[N+](=O)[O-] 422.7
ΔH = 737.9 - 707.9 = 30.0 kJ/mol

CC(C)CCl + chloromethane, CCl -> methane, C + CC(C)C(Cl)Cl
Broken: H-C in CC(C)CCl 409.8, C-Cl in chloromethane, CCl 349.7
Formed: H-C in methane, C 438.0, C-Cl in CC(C)C(Cl)Cl 335.6
ΔH = 759.5 - 773.6 = -14.1 kJ/mol

FC(F)(F)CCl + water, O -> OC(Cl)C(F)(F)F + hydrogen, [H][H]
Broken: C-H in FC(F)(F)CCl 416.1, O-H in water, O 496.4
Formed: C-O in OC(Cl)C(F)(F)F 398.4, H-H in hydrogen, [H][H] 435.4
ΔH = 912.5 - 833.8 = 78.7 kJ/mol